## Bonds broken and formed (computed, gas phase, 298.15 K, bond dissociation enthalpies in kJ/mol, ±2 kJ/mol)

CCC1CCOCO1 + chlorine, ClCl → hydrogen chloride, Cl + CCC1CC(Cl)OCO1
Broken: H-C in CCC1CCOCO1 403, Cl-Cl in chlorine, ClCl 242
Formed: H-Cl in hydrogen chloride, Cl 431, C-Cl in CCC1CC(Cl)OCO1 343
ΔH = 645 - 774 = -129 kJ/mol